## Reaction enthalpies from bond strengths, computed (gas phase, 298.15 K, bond dissociation enthalpies in kcal/mol, machine-learned potential, ±0.4 kcal/mol)

cyclopropane (C1CC1) + chloromethane (CCl) → methane (C) + chlorocyclopropane (ClC1CC1): ΔH -4.1 kcal/mol
  broken: H-C in cyclopropane (C1CC1) 108.7, C-Cl in chloromethane (CCl) 83.6
  formed: H-C in methane (C) 104.7, C-Cl in chlorocyclopropane (ClC1CC1) 91.7